Reaction energies (computed, isolated molecules, 298.15 K, machine-learned potential, ±3 kJ/mol)

{"reaction": "O=[N+]([O-])c1nsnc1C=NO + water, O ⇌ ON=Cc1cnsn1 + nitric acid, O[N+](=O)[O-]", "type": "reverse of the nitration of the aromatic ring with nitric acid", "delta_h_kj_per_mol": 79.7, "delta_g_kj_per_mol": 74.6}
{"reaction": "ON=Cc1nsnc1Cl + hydrogen chloride, Cl ⇌ ON=Cc1cnsn1 + chlorine, ClCl", "type": "reverse of the chlorination of the aromatic ring", "delta_h_kj_per_mol": 104.8, "delta_g_kj_per_mol": 103.1}
{"reaction": "hydroxylamine, NO + O=C(O)CCC(=O)O ⇌ O=C(O)CCC(=O)NO + water, O", "type": "reverse of the hydrolysis of the C(=O)-N bond", "delta_h_kj_per_mol": -16.1, "delta_g_kj_per_mol": -10.4}
{"reaction": "CCCC(=O)O + O=CNO ⇌ O=C(O)CCC(=O)NO + methane, C", "type": "reverse of the exchange of groups with methane", "delta_h_kj_per_mol": -48.2, "delta_g_kj_per_mol": -37.7}
{"reaction": "COC(C)(O)CCP(C)(C)=O ⇌ CC(=O)CCP(C)(C)=O + methanol, CO", "type": "reverse of the addition of methanol to the carbonyl group", "delta_h_kj_per_mol": 49.8, "delta_g_kj_per_mol": -8.3}
{"reaction": "CC(O)CCP(C)(C)=O ⇌ CC(=O)CCP(C)(C)=O + hydrogen, [H][H]", "type": "reverse of the hydrogenation of the C=O bond", "delta_h_kj_per_mol": 61.2, "delta_g_kj_per_mol": 19.9}